# Calculated conformers (isolated molecules, atoms numbered as in the SMILES, hydrogens last, ±0.4 kJ/mol)

## FC(F)(F)O[C@@H]1CO1

{"conformer": "1", "shape": "F1-C2-O5-C6 61°; C2-O5-C6-C7 160°", "energy_above_the_lowest_kj_per_mol": 0.0}
{"conformer": "2", "shape": "F1-C2-O5-C6 -60°; C2-O5-C6-C7 -101°", "energy_above_the_lowest_kj_per_mol": 4.9}

## O=C1N[C@@H]([C@@H]2CO2)[C@@H]1[C@H]1CO1

{"conformer": "1", "shape": "N3-C4-C5-C6 24°; C4-C8-C9-C10 -126°", "energy_above_the_lowest_kj_per_mol": 0.0}
{"conformer": "2", "shape": "N3-C4-C5-C6 -107°; C4-C8-C9-C10 -125°", "energy_above_the_lowest_kj_per_mol": 1.1}
{"conformer": "3", "shape": "N3-C4-C5-C6 142°; C4-C8-C9-C10 -124°", "energy_above_the_lowest_kj_per_mol": 3.4}
{"conformer": "4", "shape": "N3-C4-C5-C6 27°; C4-C8-C9-C10 -25°", "energy_above_the_lowest_kj_per_mol": 4.5}

## O=C1N[C@@H]([C@@H]2CO2)[C@H]1[C@@H]1CO1

{"conformer": "1", "shape": "N3-C4-C5-C6 23°; C4-C8-C9-C10 135°", "energy_above_the_lowest_kj_per_mol": 0.0}
{"conformer": "2", "shape": "N3-C4-C5-C6 -107°; C4-C8-C9-C10 133°", "energy_above_the_lowest_kj_per_mol": 1.1}
{"conformer": "3", "shape": "N3-C4-C5-C6 23°; C4-C8-C9-C10 -92°", "energy_above_the_lowest_kj_per_mol": 13.6}
{"conformer": "4", "shape": "N3-C4-C5-C6 -107°; C4-C8-C9-C10 -81°", "energy_above_the_lowest_kj_per_mol": 14.8}

## O=C1N[C@@H]([C@H]2CO2)[C@@H]1[C@H]1CO1

{"conformer": "1", "shape": "N3-C4-C5-C6 -153°; C4-C8-C9-C10 -125°", "energy_above_the_lowest_kj_per_mol": 0.0}
{"conformer": "2", "shape": "N3-C4-C5-C6 -17°; C4-C8-C9-C10 -124°", "energy_above_the_lowest_kj_per_mol": 1.9}
{"conformer": "3", "shape": "N3-C4-C5-C6 -155°; C4-C8-C9-C10 -27°", "energy_above_the_lowest_kj_per_mol": 4.5}
{"conformer": "4", "shape": "N3-C4-C5-C6 -19°; C4-C8-C9-C10 -29°", "energy_above_the_lowest_kj_per_mol": 8.5}

## N=C(CF)CCC(=O)O

{"conformer": "1", "shape": "N1-C2-C3-F4 -4°; N1-C2-C5-C6 -43°; C2-C5-C6-C7 -66°; C5-C6-C7-O8 -4°; C6-C7-O9-H17 -180°", "energy_above_the_lowest_kj_per_mol": 0.0}
{"conformer": "2", "shape": "N1-C2-C3-F4 -3°; N1-C2-C5-C6 -15°; C2-C5-C6-C7 81°; C5-C6-C7-O8 110°; C6-C7-O9-H17 5°; hydrogen bond O9-H···N1 1.80 Å", "energy_above_the_lowest_kj_per_mol": 3.5}
{"conformer": "3", "shape": "N1-C2-C3-F4 0°; N1-C2-C5-C6 1°; C2-C5-C6-C7 179°; C5-C6-C7-O8 -1°; C6-C7-O9-H17 180°", "energy_above_the_lowest_kj_per_mol": 3.9}

## CCc1ccccc1[C@@H](C)[C@@]12CCSC[C@@H](/C=N/O)C[C@H]1CCS2

{"conformer": "1", "shape": "C1-C2-C3-C4 98°; C7-C8-C9-C10 -59°; C8-C9-C11-C12 45°; C15-C16-C17-N18 124°; C17-N18-O19-H46 179°", "energy_above_the_lowest_kj_per_mol": 0.0}
{"conformer": "2", "shape": "C1-C2-C3-C4 99°; C7-C8-C9-C10 -60°; C8-C9-C11-C12 44°; C15-C16-C17-N18 -3°; C17-N18-O19-H46 -178°", "energy_above_the_lowest_kj_per_mol": 0.4}
{"conformer": "3", "shape": "C1-C2-C3-C4 98°; C7-C8-C9-C10 -57°; C8-C9-C11-C12 -73°; C15-C16-C17-N18 -4°; C17-N18-O19-H46 -178°", "energy_above_the_lowest_kj_per_mol": 5.6}
{"conformer": "4", "shape": "C1-C2-C3-C4 -61°; C7-C8-C9-C10 -56°; C8-C9-C11-C12 -76°; C15-C16-C17-N18 -4°; C17-N18-O19-H46 -178°", "energy_above_the_lowest_kj_per_mol": 9.0}
{"conformer": "5", "shape": "C1-C2-C3-C4 99°; C7-C8-C9-C10 -51°; C8-C9-C11-C12 60°; C15-C16-C17-N18 7°; C17-N18-O19-H46 -180°", "energy_above_the_lowest_kj_per_mol": 23.1}